Computed reaction enthalpies from bond strengths (gas phase, 298.15 K, bond dissociation enthalpies in kcal/mol, machine-learned potential, ±0.7 kcal/mol)

CC(C)(C)c1ccc2cc(C(N)=O)oc2c1 + OO (hydrogen peroxide) -> CC(C)(C)O (tert-butanol) + NC(=O)c1cc2ccc(O)cc2o1
Broken: C-C in CC(C)(C)c1ccc2cc(C(N)=O)oc2c1 99.0, O-O in OO (hydrogen peroxide) 50.1
Formed: C-O in CC(C)(C)O (tert-butanol) 96.1, C-O in NC(=O)c1cc2ccc(O)cc2o1 111.3
ΔH = 149.1 - 207.4 = -58.3 kcal/mol